Geometry (computed, isolated molecules, Å, at the energy minimum):

N#C[C@H]1CC[C@H](N)CC1, C7H12N2

Rotational constants (GHz): 4.258, 0.934, 0.807

21
N#C[C@H]1CC[C@H](N)CC1
N -2.6641 -0.0430 -0.4558
C 1.0065 -0.9719 -0.6359
H -0.4870 -0.0588 -1.9020
H -0.8301 -1.7269 -1.4716
H 1.0784 1.8008 1.4480
N 4.0268 0.0010 0.7576
H -1.2913 -1.0290 0.8545
H 1.5754 1.0883 -0.8672
H -0.8108 1.7787 -0.1805
H 1.0627 -1.7368 0.1425
C 2.9449 0.1614 0.3808
C -0.4365 -0.7842 -1.0858
H -3.0709 -0.9038 -0.7992
H -1.3761 1.3700 1.4323
C 0.6846 0.8559 1.0753
C 1.5629 0.3398 -0.0701
C -0.7547 1.0206 0.6051
H 1.6283 -1.3111 -1.4636
H -3.2661 0.2887 0.2871
H 0.7327 0.1401 1.8995
C -1.3156 -0.2797 0.0490

N#C[C@H]1CC[C@@H]([SiH3])CC1, C7H13NSi

Rotational constants (GHz): 2.356, 0.834, 0.827

22
N#C[C@H]1CC[C@@H]([SiH3])CC1
H -0.1921 0.3055 -2.7224
H 1.7457 -0.5479 -1.4200
H -2.2050 1.3440 0.9334
H -0.2713 0.4972 2.2461
H 0.4777 1.5613 -1.6860
C 0.7770 -0.4325 -0.9312
H -0.7209 2.1808 0.4889
C -2.2388 -0.3769 -1.1256
H 3.3036 -1.4776 0.8266
C -1.2311 1.2152 0.4612
C -0.0499 0.6049 -1.6841
C -0.4013 0.1778 1.2107
H -0.9529 -0.7673 1.2392
H 1.2835 -2.6254 1.4459
H 2.1695 -0.9026 2.8707
C 0.9613 -0.0469 0.5423
H 0.2746 -1.4030 -0.9934
Si 1.9802 -1.3222 1.4662
C -1.4119 0.8321 -1.0140
H 1.5192 0.8980 0.5798
N -2.8710 -1.3429 -1.2002
H -1.9460 1.6283 -1.5343